# Geometry, calculated (gas phase, Å, at the energy minimum)

## C[C@H]1C[C@H]2CCNCN[C@@H]2C1, C9H18N2

29
C[C@H]1C[C@H]2CCNCN[C@@H]2C1
H 3.79 -1.89 0.01
C 1.27 0.21 -1.21
H 2.36 -2.37 -0.90
H -2.61 -0.85 0.68
C -2.39 1.44 -0.57
H -2.89 -0.18 2.28
N -0.91 -0.43 1.77
N -2.42 1.27 0.88
C 3.05 -1.54 -0.71
C 2.29 -0.33 -0.18
H -3.25 1.69 1.26
H -1.02 1.19 -2.19
H 1.64 0.09 1.86
H -0.57 0.30 2.39
H -3.33 1.13 -1.04
H 1.68 -1.63 1.50
H -0.28 -1.45 0.09
H -2.28 2.51 -0.75
H -1.55 -0.32 -1.49
C 0.03 0.60 -0.40
H 3.01 0.45 0.05
C -1.24 0.69 -1.24
C -2.27 -0.09 1.39
H 1.00 -0.59 -1.91
C 1.45 -0.65 1.08
H 0.21 1.54 0.12
C -0.00 -0.54 0.64
H 1.66 1.04 -1.80
H 3.56 -1.31 -1.64

Rotational constants (GHz): 2.243, 0.746, 0.607

## C[C@H]1C[C@@H]2CCNCN[C@H]2C1, C9H18N2

29
C[C@H]1C[C@@H]2CCNCN[C@H]2C1
H -1.77 -0.65 -1.51
H 0.45 -3.13 2.80
C -2.09 1.36 -1.39
C 1.09 1.55 -0.52
H 1.09 -3.48 1.20
H 2.39 -0.29 0.80
N -1.91 0.04 -0.79
C -0.81 -0.05 0.16
H -2.85 1.25 -2.16
H 2.11 -2.70 2.40
H 0.62 -0.70 2.34
C 1.10 -2.75 2.01
H 1.91 -1.63 -0.22
N -0.95 2.06 -1.96
C 0.63 -1.40 1.51
C 1.52 -0.82 0.39
H 0.54 3.41 -1.45
C 0.03 2.55 -1.01
C -0.75 -1.39 0.87
H 1.98 1.59 -1.16
H -0.97 0.73 0.91
H 0.55 -0.28 -1.46
H 1.43 1.87 0.48
H -0.53 1.53 -2.72
H -2.50 2.02 -0.62
C 0.61 0.11 -0.44
H -0.82 -2.20 0.13
H -0.53 2.93 -0.16
H -1.57 -1.53 1.58

Rotational constants (GHz): 2.259, 0.734, 0.597

## C[C@H]1C[C@@H]2CCNCN[C@@H]2C1, C9H18N2

29
C[C@H]1C[C@@H]2CCNCN[C@@H]2C1
H 1.72 -2.17 1.88
H 3.11 -0.16 2.34
C -2.00 1.74 -0.42
C 1.11 -1.60 -0.13
H -0.46 -1.51 -2.08
C 1.56 -1.26 1.30
H -2.87 2.31 -0.09
H 1.06 0.28 -1.21
C -0.06 0.43 0.64
H -1.67 1.36 1.66
C 2.84 -0.43 1.32
H -0.51 1.05 -2.55
C -1.53 0.84 0.71
H 0.40 -2.42 -0.09
C -1.31 0.32 -2.28
H 0.57 0.10 2.72
H 1.94 -1.89 -0.78
H -2.16 -0.05 0.73
H -1.21 2.47 -0.65
C 0.37 -0.35 -0.64
N -2.41 0.98 -1.60
C 0.35 -0.47 1.81
H 2.73 0.49 0.75
H -2.86 1.60 -2.25
H -1.70 -0.10 -3.20
H 3.67 -0.99 0.89
H 0.53 1.35 0.68
H -0.46 -1.16 2.04
N -0.75 -0.75 -1.48

Rotational constants (GHz): 2.224, 0.763, 0.642

## C=CCC(=O)N(C)CCl, C6H10ClNO

19
C=CCC(=O)N(C)CCl
H 0.08 1.72 -2.59
H -0.83 -0.59 3.03
Cl -1.82 1.77 1.28
H 1.77 1.14 -3.09
H 1.40 -0.99 -1.98
H -1.14 -1.40 -1.77
O -0.42 -2.33 0.36
C -0.13 1.16 0.95
H 0.36 -1.78 2.46
C -0.37 -1.13 0.14
C 0.11 -0.72 2.49
H -1.32 0.27 -1.21
N -0.00 -0.24 1.12
H 0.50 1.68 1.66
H 0.90 -0.17 3.00
H 0.10 1.46 -0.06
C 0.63 -0.22 -1.97
C -0.64 -0.58 -1.25
C 0.84 0.94 -2.58

Rotational constants (GHz): 1.533, 1.075, 0.755